## Electron affinities of radicals (calculated, gas phase, 298.15 K, ±0.5 kcal/mol)

radical: anion; electron affinity (kcal/mol)
CSC1CCN([O])C(=O)C1: CSC1CCN([O-])C(=O)C1; 39.1
CSC1[CH]C(=O)N(C)CC1: CSC1[CH-]C(=O)N(C)CC1; 40.5
CSC1[CH]C(=O)N(C(C)(C)C)CC1: CSC1[CH-]C(=O)N(C(C)(C)C)CC1; 41.6
CSC1[CH]C(=O)N(C2CC2)CC1: CSC1[CH-]C(=O)N(C2CC2)CC1; 42.2
CSC1[CH]C(=O)N(Cc2ccccc2)CC1: CSC1[CH-]C(=O)N(Cc2ccccc2)CC1; 43.9
CSC1[CH]C(=O)N(CO)CC1: CSC1[CH-]C(=O)N(CO)CC1; 45.8
CSC1[CH]C(=O)N(O)CC1: CSC1[CH-]C(=O)N(O)CC1; 50.1
CSC1[CH]C(=O)N(C(F)(F)F)CC1: CSC1[CH-]C(=O)N(C(F)(F)F)CC1; 53.2
CSC1[CH]C(=O)N(C=O)CC1: CSC1[CH-]C(=O)N(C=O)CC1; 56.8
CSC1CCN(C[O])C(=O)C1: CSC1CCN(C[O-])C(=O)C1; 59.4